Reaction enthalpies from bond strengths (calculated, isolated molecules, 298.15 K, bond dissociation enthalpies in kcal/mol, ±0.5 kcal/mol)

C#CCc1cnc[nH]1 + Cl (hydrogen chloride) → Clc1cnc[nH]1 + C#CC (propyne); broken C-C in C#CCc1cnc[nH]1 99.3, Cl-H in Cl (hydrogen chloride) 103.0; formed C-Cl in Clc1cnc[nH]1 100.9, C-H in C#CC (propyne) 91.5; ΔH 202.3 - 192.4 = 9.9 kcal/mol